Conformers, calculated (isolated molecules, atoms numbered as in the SMILES, hydrogens last, from a machine-learned potential, ±0.1 kcal/mol)

N[C@H](F)CO:

| conformer | shape | relative energy (kcal/mol) |
| --- | --- | --- |
| 1 | H6-N1-C2-F3 -56°; N1-C2-C4-O5 59°; C2-C4-O5-H11 63° | 0.00 |
| 2 | H6-N1-C2-F3 -63°; N1-C2-C4-O5 42°; C2-C4-O5-H11 -80° | 2.19 |
| 3 | H6-N1-C2-F3 59°; N1-C2-C4-O5 -175°; C2-C4-O5-H11 -174° | 3.46 |
| 4 | H6-N1-C2-F3 60°; N1-C2-C4-O5 180°; C2-C4-O5-H11 71° | 3.55 |
| 5 | H6-N1-C2-F3 -63°; N1-C2-C4-O5 -69°; C2-C4-O5-H11 -176° | 3.86 |

N[C@H](F)Cc1ccc(F)cc1:

| conformer | shape | relative energy (kcal/mol) |
| --- | --- | --- |
| 1 | H12-N1-C2-F3 -59°; N1-C2-C4-C5 54°; C2-C4-C5-C6 -99° | 0.00 |
| 2 | H12-N1-C2-F3 -59°; N1-C2-C4-C5 -177°; C2-C4-C5-C6 -79° | 1.07 |
| 3 | H12-N1-C2-F3 59°; N1-C2-C4-C5 -76°; C2-C4-C5-C6 -102° | 1.32 |
| 4 | H12-N1-C2-F3 -78°; N1-C2-C4-C5 -66°; C2-C4-C5-C6 -77° | 4.29 |

N[C@H](F)Cc1ccccc1:

| conformer | shape | relative energy (kcal/mol) |
| --- | --- | --- |
| 1 | H11-N1-C2-F3 64°; N1-C2-C4-C5 52°; C2-C4-C5-C6 -100° | 0.00 |
| 2 | H11-N1-C2-F3 62°; N1-C2-C4-C5 -176°; C2-C4-C5-C6 -84° | 1.09 |
| 3 | H11-N1-C2-F3 59°; N1-C2-C4-C5 -77°; C2-C4-C5-C6 -103° | 1.36 |
| 4 | H11-N1-C2-F3 -81°; N1-C2-C4-C5 -66°; C2-C4-C5-C6 -76° | 3.96 |

N[C@H](F)Cc1ccncc1:

| conformer | shape | relative energy (kcal/mol) |
| --- | --- | --- |
| 1 | H11-N1-C2-F3 -60°; N1-C2-C4-C5 53°; C2-C4-C5-C6 -100° | 0.00 |
| 2 | H11-N1-C2-F3 61°; N1-C2-C4-C5 -177°; C2-C4-C5-C6 -81° | 0.93 |
| 3 | H11-N1-C2-F3 58°; N1-C2-C4-C5 -72°; C2-C4-C5-C6 -93° | 1.12 |
| 4 | H11-N1-C2-F3 158°; N1-C2-C4-C5 -67°; C2-C4-C5-C6 102° | 4.24 |

NC(N)CCF:

| conformer | shape | relative energy (kcal/mol) |
| --- | --- | --- |
| 1 | H7-N1-C2-N3 -177°; N1-C2-N3-H10 43°; N1-C2-C4-C5 173°; C2-C4-C5-F6 -67° | 0.00 |
| 2 | H7-N1-C2-N3 -68°; N1-C2-N3-H10 169°; N1-C2-C4-C5 175°; C2-C4-C5-F6 55° | 0.72 |
| 3 | H7-N1-C2-N3 -67°; N1-C2-N3-H10 -64°; N1-C2-C4-C5 46°; C2-C4-C5-F6 56° | 0.80 |
| 4 | H7-N1-C2-N3 73°; N1-C2-N3-H10 -62°; N1-C2-C4-C5 -169°; C2-C4-C5-F6 66° | 0.96 |
| 5 | H7-N1-C2-N3 45°; N1-C2-N3-H10 -178°; N1-C2-C4-C5 167°; C2-C4-C5-F6 68° | 1.55 |

NC(N)CCl:

| conformer | shape | relative energy (kcal/mol) |
| --- | --- | --- |
| 1 | H6-N1-C2-N3 62°; N1-C2-N3-H9 56°; N1-C2-C4-Cl5 65° | 0.00 |
| 2 | H6-N1-C2-N3 58°; N1-C2-N3-H9 180°; N1-C2-C4-Cl5 -177° | 0.13 |
| 3 | H6-N1-C2-N3 -40°; N1-C2-N3-H9 174°; N1-C2-C4-Cl5 176° | 0.26 |
| 4 | H6-N1-C2-N3 -177°; N1-C2-N3-H9 174°; N1-C2-C4-Cl5 55° | 2.31 |